## Deprotonation enthalpies (computed, isolated molecules, 298.15 K, ±0.02 eV)

### NCC(O)CCO

ion formed,atom,deprotonation enthalpy (eV)
NCC(O)CC[O-],O,15.535
NCC([O-])CCO,O,15.577

### C#CC1CC(=O)N(S)C1

ion formed,atom,deprotonation enthalpy (eV)
C#CC1CC(=O)N([S-])C1,S,14.641
C#CC1[CH-]C(=O)N(S)C1,C,15.732
[C-]#CC1CC(=O)N(S)C1,C,15.990

### CC(=O)c1cc(C)on1

ion formed,atom,deprotonation enthalpy (eV)
[CH2-]C(=O)c1cc(C)on1,C,15.634